Computed conformers of C#C[C@H]1CC[C@@H](CCn2ncnn2)Cc2cc(CCO)ccc21 (isolated molecules, atoms numbered as in the SMILES, hydrogens last, machine-learned potential, ±0.4 kJ/mol)

{"conformer": "1", "shape": "C5-C6-C7-C8 -174°; C6-C7-C8-N9 50°; C7-C8-N9-N10 -103°; C16-C17-C18-C19 95°; C17-C18-C19-O20 -62°", "energy_above_the_lowest_kj_per_mol": 0.0}
{"conformer": "2", "shape": "C5-C6-C7-C8 -60°; C6-C7-C8-N9 -55°; C7-C8-N9-N10 99°; C16-C17-C18-C19 -94°; C17-C18-C19-O20 63°", "energy_above_the_lowest_kj_per_mol": 3.0}
{"conformer": "3", "shape": "C5-C6-C7-C8 -177°; C6-C7-C8-N9 49°; C7-C8-N9-N10 64°; C16-C17-C18-C19 81°; C17-C18-C19-O20 179°", "energy_above_the_lowest_kj_per_mol": 3.2}
{"conformer": "4", "shape": "C5-C6-C7-C8 75°; C6-C7-C8-N9 -66°; C7-C8-N9-N10 118°; C16-C17-C18-C19 -82°; C17-C18-C19-O20 -62°", "energy_above_the_lowest_kj_per_mol": 6.5}
{"conformer": "5", "shape": "C5-C6-C7-C8 -64°; C6-C7-C8-N9 -172°; C7-C8-N9-N10 -83°; C16-C17-C18-C19 87°; C17-C18-C19-O20 178°", "energy_above_the_lowest_kj_per_mol": 11.7}